Distorted molecules: calculated forces (kcal/mol/Å, ±0.2) and positions (Å); atoms in the order of the SMILES, hydrogens last

CC(C)[C@@H]1N[C@H]1c1ccccc1

Energy above the relaxed shape: 8.7 kcal/mol

27
forces, positions
C 0.0 0.3 -1.1 1.142 1.599 -2.274
C -0.3 0.1 0.0 0.289 2.161 -1.144
C -0.2 0.1 0.2 -0.793 3.096 -1.667
C 0.5 0.0 0.7 -0.332 1.040 -0.358
N -0.2 -0.3 -0.3 -0.744 1.358 1.021
C 0.1 0.6 -0.1 0.361 0.404 0.779
C -0.4 -0.1 0.8 0.163 -1.040 1.086
C 0.0 -1.3 -0.4 0.320 -2.011 0.099
C 0.2 3.1 0.1 0.146 -3.359 0.398
C 19.2 143.7 -31.8 -0.189 -3.748 1.690
C 0.5 2.9 -2.3 -0.347 -2.786 2.683
C 0.1 0.3 0.7 -0.170 -1.441 2.382
H -0.3 -0.4 0.5 1.615 2.400 -2.844
H 0.2 -0.2 0.1 1.924 0.945 -1.891
H 0.2 0.2 0.3 0.526 1.020 -2.967
H 0.1 0.0 0.1 0.927 2.718 -0.454
H 0.1 -0.1 0.0 -0.359 3.942 -2.201
H 0.1 -0.1 -0.3 -1.396 3.480 -0.845
H 0.1 0.1 0.1 -1.453 2.568 -2.359
H -0.3 0.0 -0.1 -0.998 0.394 -0.924
H 0.2 0.0 0.0 -1.577 0.827 1.252
H -0.2 -0.1 0.0 1.325 0.812 1.061
H 0.1 0.3 -0.5 0.578 -1.707 -0.906
H -0.1 0.0 0.3 0.270 -4.103 -0.377
H -19.7 -148.6 33.0 -0.311 -4.670 1.894
H -0.1 -0.4 0.5 -0.608 -3.083 3.688
H 0.0 -0.1 -0.3 -0.293 -0.690 3.153

CN(C)C[C@@H](CF)C(=O)O

Energy above the relaxed shape: 12.2 kcal/mol

22
forces, positions
C -1.7 0.0 1.4 -0.455 0.706 1.748
N -1.7 -4.6 -3.6 -0.634 -0.307 0.710
C -5.0 -56.9 -52.0 -1.851 -1.068 0.980
C -0.2 1.2 -0.9 -0.670 0.286 -0.636
C -0.1 0.2 0.4 0.684 0.262 -1.354
C -0.2 0.2 -0.2 1.756 1.109 -0.689
F 0.1 -0.2 0.1 1.286 2.403 -0.508
C -0.4 0.0 0.5 1.265 -1.142 -1.513
O 0.1 -0.3 0.0 1.850 -1.486 -2.504
O 0.7 0.0 -0.8 1.122 -1.942 -0.452
H 0.0 -0.2 -0.3 0.410 1.325 1.538
H 0.0 0.1 -0.1 -0.313 0.216 2.710
H 0.5 0.0 0.0 -1.333 1.362 1.814
H 8.1 67.7 61.3 -1.969 -2.036 0.113
H -0.5 -3.3 -3.7 -2.745 -0.435 0.931
H 0.1 -3.2 -2.7 -1.790 -1.501 1.977
H 0.3 -0.3 0.0 -1.042 1.315 -0.598
H 0.1 -0.1 0.3 -1.371 -0.289 -1.241
H 0.0 0.0 0.0 0.534 0.646 -2.362
H 0.1 0.1 0.1 2.641 1.157 -1.319
H 0.1 -0.1 0.1 2.034 0.716 0.289
H -0.3 0.0 0.1 0.572 -1.458 0.219

C=CC(CCc1ccccc1)(OC)OC

Energy above the relaxed shape: 15.3 kcal/mol

33
forces, positions
C 4.7 -36.2 24.0 -3.265 -0.251 -1.249
C -38.4 15.7 -25.7 -2.540 -0.403 -0.112
C 40.2 -13.9 4.7 -1.592 0.624 0.411
C 29.9 25.5 6.9 -0.220 -0.041 0.555
C -20.2 -53.9 -2.6 0.406 -0.443 -0.770
C 5.7 68.0 -3.6 1.772 -1.072 -0.619
C -10.2 -23.3 1.1 2.921 -0.242 -0.703
C 3.4 -21.8 0.9 4.189 -0.747 -0.505
C -14.3 8.0 8.2 4.342 -2.117 -0.224
C 46.5 39.1 -10.8 3.185 -2.911 -0.096
C -30.0 -52.5 6.7 1.940 -2.369 -0.295
O -30.9 15.7 20.6 -1.888 1.004 1.711
C 9.3 5.3 -25.7 -3.187 1.632 1.858
O -58.3 -37.6 -36.6 -1.517 1.717 -0.454
C 73.5 -8.6 66.9 -0.706 2.753 -0.175
H -0.5 4.8 -0.7 -3.114 0.570 -1.924
H 12.4 18.7 1.3 -3.973 -1.064 -1.517
H 5.2 6.0 -6.2 -2.733 -1.244 0.561
H -4.0 -10.6 9.9 -0.303 -0.901 1.189
H -17.4 -15.4 -11.5 0.474 0.672 1.094
H 15.7 22.5 11.0 -0.268 -1.225 -1.255
H 4.7 21.1 -18.3 0.416 0.388 -1.421
H -7.4 20.8 -4.4 2.830 0.783 -0.945
H 2.7 1.6 0.5 5.048 -0.103 -0.594
H -6.4 1.5 -4.6 5.325 -2.539 -0.021
H -5.2 -42.1 10.3 3.372 -3.910 0.106
H 12.5 11.2 -1.1 1.056 -3.032 -0.211
H 5.4 2.8 3.5 -3.996 0.937 1.601
H 0.6 -14.1 12.4 -3.258 2.510 1.170
H 2.5 -1.7 4.3 -3.275 1.969 2.880
H -27.9 17.6 -2.5 0.393 2.431 -0.278
H 1.8 2.8 -17.4 -0.811 3.045 0.901
H -5.8 23.0 -21.4 -0.934 3.564 -0.798